Calculated positions (Å), relaxed molecules. Atoms in the order of the SMILES, hydrogens last

# OB(O)[C@H]1C[C@@H]1/C=C/S

Positions:
O1 2.11 0.00 -1.97
B2 1.69 -1.03 -1.17
O3 1.96 -2.30 -1.58
C4 0.95 -0.68 0.15
C5 1.27 0.62 0.86
C6 -0.02 0.51 0.12
C7 -1.28 0.39 0.87
C8 -2.45 0.85 0.42
S9 -3.96 0.54 1.29
H10 2.55 -0.32 -2.75
H11 1.65 -2.97 -0.97
H12 0.63 -1.49 0.79
H13 1.22 0.61 1.94
H14 2.04 1.24 0.43
H15 -0.08 1.03 -0.83
H16 -1.24 -0.10 1.83
H17 -2.53 1.35 -0.54
H18 -4.49 1.75 1.12

Double bond: C7=C8

Angles: O1–B2–O3 118°, O1–B2–C4 118°, O3–B2–C4 124°, B2–C4–C5 119°, B2–C4–C6 117°, C5–C4–C6 59°, C4–C5–C6 61°, C4–C6–C5 60°, C4–C6–C7 118°, C5–C6–C7 120°, C6–C7–C8 123°, C7–C8–S9 121°

C7=C8 E: C6 and S9 on opposite sides

# COC(=O)COC(=O)/C=C\CCO

Positions:
C1 -1.64 -2.61 1.69
O2 -0.44 -2.27 0.99
C3 -0.31 -2.86 -0.20
O4 -1.08 -3.66 -0.66
C5 0.96 -2.46 -0.92
O6 1.63 -1.35 -0.34
C7 0.98 -0.18 -0.47
O8 -0.06 -0.08 -1.07
C9 1.71 0.90 0.23
C10 1.46 2.20 0.07
C11 0.45 2.84 -0.83
C12 -0.87 3.12 -0.11
O13 -1.47 1.95 0.42
H14 -2.51 -2.34 1.09
H15 -1.67 -3.68 1.89
H16 -1.62 -2.04 2.61
H17 0.70 -2.26 -1.96
H18 1.66 -3.29 -0.87
H19 2.48 0.57 0.90
H20 2.06 2.88 0.67
H21 0.25 2.20 -1.69
H22 0.84 3.79 -1.19
H23 -0.71 3.79 0.73
H24 -1.54 3.61 -0.81
H25 -1.28 1.23 -0.19

Double bonds: C3=O4, C7=O8, C9=C10

Angles: C1–O2–C3 114°, O2–C3–O4 125°, O2–C3–C5 113°, O4–C3–C5 122°, C3–C5–O6 114°, C5–O6–C7 114°, O6–C7–O8 123°, O6–C7–C9 111°, O8–C7–C9 127°, C7–C9–C10 124°, C9–C10–C11 128°, C10–C11–C12 112°, C11–C12–O13 113°

C9=C10 Z: C7 and C11 on the same side

# C[Si](C)(C)/C=C/[C@H]1C[C@H]1C(F)F

Positions:
C1 -2.61 -1.30 -2.03
Si2 -1.99 -0.28 -0.59
C3 -3.23 -0.38 0.81
C4 -1.77 1.50 -1.12
C5 -0.36 -0.96 -0.01
C6 0.78 -0.25 0.02
C7 2.08 -0.80 0.45
C8 3.36 -0.30 -0.16
C9 3.06 0.00 1.28
C10 2.77 1.39 1.73
F11 3.91 1.95 2.24
F12 2.37 2.19 0.71
H13 -1.93 -1.23 -2.87
H14 -3.59 -0.96 -2.36
H15 -2.70 -2.35 -1.75
H16 -2.93 0.24 1.65
H17 -4.22 -0.05 0.48
H18 -3.33 -1.40 1.17
H19 -1.41 2.12 -0.29
H20 -2.72 1.92 -1.45
H21 -1.06 1.59 -1.94
H22 -0.31 -1.99 0.33
H23 0.78 0.78 -0.31
H24 2.05 -1.85 0.70
H25 4.14 -1.01 -0.37
H26 3.27 0.52 -0.85
H27 3.60 -0.55 2.03
H28 2.01 1.45 2.51

Double bond: C5=C6

Angles: C1–Si2–C3 109°, C1–Si2–C4 110°, C1–Si2–C5 109°, C3–Si2–C4 110°, C3–Si2–C5 109°, C4–Si2–C5 109°, Si2–C5–C6 124°, C5–C6–C7 124°, C6–C7–C8 121°, C6–C7–C9 122°, C8–C7–C9 60°, C7–C8–C9 60°, C7–C9–C8 60°, C7–C9–C10 122°, C8–C9–C10 121°, C9–C10–F11 109°, C9–C10–F12 112°, F11–C10–F12 107°

C5=C6 E: Si2 and C7 on opposite sides

# N#CCC1COOC1

Positions:
N1 -0.17 -3.15 -1.22
C2 0.31 -2.22 -0.73
C3 0.87 -1.01 -0.13
C4 0.01 0.22 -0.43
C5 -1.35 0.17 0.28
O6 -1.15 0.90 1.47
O7 -0.44 2.07 0.97
C8 0.61 1.48 0.22
H9 1.88 -0.87 -0.51
H10 0.94 -1.16 0.95
H11 -0.11 0.33 -1.50
H12 -1.66 -0.83 0.57
H13 -2.13 0.64 -0.32
H14 1.44 1.21 0.89
H15 0.94 2.23 -0.50

Triple bond: N1#C2

Angles: N1–C2–C3 178°, C2–C3–C4 112°, C3–C4–C5 112°, C3–C4–C8 111°, C5–C4–C8 100°, C4–C5–O6 104°, C5–O6–O7 101°, O6–O7–C8 102°, C4–C8–O7 106°

# N#Cc1ccc(C[C@](N)(O)[C@H]2CO2)cc1

Positions:
N1 0.06 3.43 5.03
C2 0.19 2.83 4.05
C3 0.34 2.09 2.83
C4 0.59 0.72 2.87
C5 0.74 0.01 1.69
C6 0.65 0.65 0.46
C7 0.78 -0.13 -0.82
C8 -0.49 -0.89 -1.20
N9 -1.61 0.02 -1.26
O10 -0.64 -1.92 -0.23
C11 -0.34 -1.50 -2.58
C12 0.26 -2.81 -2.77
O13 -1.17 -2.65 -2.80
C14 0.40 2.02 0.43
C15 0.25 2.75 1.60
H16 0.66 0.22 3.83
H17 0.91 -1.06 1.72
H18 1.59 -0.85 -0.74
H19 1.02 0.55 -1.64
H20 -1.81 0.39 -0.34
H21 -2.44 -0.47 -1.58
H22 -1.30 -2.53 -0.59
H23 -0.34 -0.79 -3.39
H24 0.70 -3.06 -3.72
H25 0.63 -3.35 -1.90
H26 0.32 2.53 -0.53
H27 0.06 3.81 1.57

Triple bond: N1#C2
Aromatic bonds: C3:C4, C3:C15, C4:C5, C5:C6, C6:C14, C14:C15

Angles: N1–C2–C3 179°, C2–C3–C4 120°, C2–C3–C15 120°, C4–C3–C15 120°, C3–C4–C5 120°, C4–C5–C6 121°, C5–C6–C7 121°, C5–C6–C14 119°, C7–C6–C14 120°, C6–C7–C8 113°, C7–C8–N9 110°, C7–C8–O10 106°, C7–C8–C11 110°, N9–C8–O10 114°, N9–C8–C11 107°, O10–C8–C11 110°, C8–C11–C12 121°, C8–C11–O13 114°, C12–C11–O13 60°, C11–C12–O13 59°, C11–O13–C12 61°, C6–C14–C15 121°, C3–C15–C14 119°

# C#C/C=C\[C@H]1C[C@@H]1CCO

Positions:
C1 -1.82 -0.72 2.75
C2 -1.23 0.31 2.49
C3 -0.50 1.49 2.17
C4 -0.12 1.78 0.91
C5 -0.42 0.95 -0.26
C6 -0.17 1.50 -1.64
C7 0.72 0.43 -1.11
C8 0.66 -0.97 -1.66
C9 1.03 -2.04 -0.64
O10 0.05 -2.23 0.35
H11 -2.33 -1.62 2.97
H12 -0.23 2.15 2.98
H13 0.48 2.67 0.75
H14 -1.26 0.28 -0.15
H15 -0.87 1.23 -2.42
H16 0.22 2.51 -1.71
H17 1.71 0.75 -0.79
H18 1.34 -1.05 -2.51
H19 -0.35 -1.18 -2.03
H20 2.00 -1.80 -0.19
H21 1.13 -3.00 -1.14
H22 -0.03 -1.44 0.89

Double bond: C3=C4
Triple bond: C1#C2

Angles: C1–C2–C3 178°, C2–C3–C4 122°, C3–C4–C5 125°, C4–C5–C6 119°, C4–C5–C7 119°, C6–C5–C7 59°, C5–C6–C7 61°, C5–C7–C6 60°, C5–C7–C8 120°, C6–C7–C8 121°, C7–C8–C9 114°, C8–C9–O10 113°

C3=C4 Z: C2 and C5 on the same side